Bond dissociation enthalpy by substituent, calculated (isolated molecules, 298.15 K, from a machine-learned potential, ±1.8 kJ/mol)

substituent: molecule; product; bond dissociation enthalpy (kJ/mol)
mercapto: CC(S)CCN; CC(S)[CH]CN + [H]; 412
dimethylamino: CC(CCN)N(C)C; CC([CH]CN)N(C)C + [H]; 414
diazomethyl: CC(C=[N+]=[N-])CCN; CC([CH]CN)C=[N+]=[N-] + [H]; 418
trifluoromethyl: CC(CCN)C(F)(F)F; CC([CH]CN)C(F)(F)F + [H]; 418
dimethylphosphoryl: CC(CCN)P(C)(C)=O; CC([CH]CN)P(C)(C)=O + [H]; 407
ethynyl: C#CC(C)CCN; C#CC(C)[CH]CN + [H]; 420
methylsulfonyloxy: CC(CCN)OS(C)(=O)=O; CC([CH]CN)OS(C)(=O)=O + [H]; 423
acetyl: CC(=O)C(C)CCN; CC(=O)C(C)[CH]CN + [H]; 419

benzyl: O=C(CF)C(=O)CCc1ccccc1; O=C([CH]Cc1ccccc1)C(=O)CF + [H]; 375
4-aminophenyl: Nc1ccc(CC(=O)C(=O)CF)cc1; Nc1ccc([CH]C(=O)C(=O)CF)cc1 + [H]; 328
aminomethyl: NCCC(=O)C(=O)CF; NC[CH]C(=O)C(=O)CF + [H]; 383
methoxymethyl: COCCC(=O)C(=O)CF; COC[CH]C(=O)C(=O)CF + [H]; 383
H: CC(=O)C(=O)CF; [CH2]C(=O)C(=O)CF + [H]; 398
cyclobutyl: O=C(CF)C(=O)CC1CCC1; O=C([CH]C1CCC1)C(=O)CF + [H]; 372

dimethylphosphino: CP(C)C1CN1; CP(C)[C]1CN1 + [H]; 413
cyclobutyl: C1CC(C2CN2)C1; C1CC([C]2CN2)C1 + [H]; 430
fluoro: FC1CN1; F[C]1CN1 + [H]; 444
4-(trifluoromethyl)phenyl: FC(F)(F)c1ccc(C2CN2)cc1; FC(F)(F)c1ccc([C]2CN2)cc1 + [H]; 404
2-hydroxyethyl: OCCC1CN1; OCC[C]1CN1 + [H]; 434
carboxy: O=C(O)C1CN1; O=C(O)[C]1CN1 + [H]; 437
chloro: ClC1CN1; Cl[C]1CN1 + [H]; 430
4-methylphenyl: Cc1ccc(C2CN2)cc1; Cc1ccc([C]2CN2)cc1 + [H]; 405